## Snowman cut from silicon, H34Si28, heated, 1.5 ps at each temperature, calculated

temperature (K): 300, 700, 1100, 1600, 2200
bonds left from before heating: 100%, 100%, 100%, 100%, 100%
pieces: 1, 1, 1, 1, 1
outcome: holds its shape, holds its shape, holds its shape, holds its shape, holds its shape

* * *

## Table cut from lithium fluoride, Li15F15

Root-mean-square spreads of the atoms along three axes (Å): as cut 2.6 × 2.4 × 2.0, relaxed 2.3 × 2.0 × 1.5

Energy released: 17.2 eV, ±2%

As cut (Å):
Li (-3.94, -1.94, -5.87); F (-3.93, -1.97, -3.91); Li (-3.91, -1.94, -1.98); F (-3.93, -1.97, 0.01); Li (-3.90, 3.90, -3.93); F (-3.92, 3.93, -1.98); Li (-3.93, 3.89, -0.01); Li (-1.94, -1.98, -3.93); F (-1.96, -1.98, -1.98); Li (-1.95, -1.95, -0.01); F (-1.94, -0.03, -0.00); Li (-1.97, 1.96, -0.01); F (-1.96, 3.92, -3.94); Li (-1.96, 3.92, -1.95); F (-1.96, 3.92, -0.02); F (0.03, -1.95, 0.00); Li (-0.01, -0.01, 0.01); F (0.00, 1.98, -0.00); F (1.94, -1.97, -5.91); Li (1.95, -1.94, -3.90); F (1.95, -1.93, -1.95); Li (1.98, -1.97, -0.01); F (1.97, 0.01, -0.02); Li (1.96, 1.94, -3.91); F (1.98, 1.96, -1.97); Li (1.97, 1.98, -0.01); Li (1.99, 3.94, -5.88); F (1.96, 3.95, -3.92); Li (1.95, 3.91, -1.96); F (1.93, 3.95, 0.03)

Relaxed (Å):
Li -3.32 -2.38 -2.45
F -2.23 -1.75 -3.59
Li -1.06 -1.78 -2.09
F -2.50 -2.30 -0.95
Li -2.46 4.25 -2.44
F -4.03 4.92 -2.79
Li -4.62 3.81 -1.68
Li -1.30 -0.29 -4.11
F -0.51 0.02 -2.46
Li -2.04 -1.49 0.56
F -2.19 0.28 0.57
Li -2.22 1.79 -0.29
F -0.69 4.23 -2.53
Li 0.15 3.55 -1.10
F -3.18 2.99 -1.17
F -0.33 -1.53 1.07
Li -0.30 0.28 0.62
F -0.42 2.12 -0.21
F -0.47 0.50 -5.37
Li 1.27 -0.82 -2.39
F 0.62 -2.39 -1.78
Li 0.92 -1.83 -0.12
F 1.31 -0.09 -0.52
Li 1.13 0.97 -5.01
F 2.11 0.28 -3.55
Li 0.55 1.21 -1.50
Li 0.60 3.54 -3.58
F 1.67 2.69 -4.70
Li 2.52 1.97 -3.30
F 1.46 2.75 -2.06